**Bond lengths and angles, computed (isolated molecules, atoms numbered as in the SMILES, hydrogens last)**

**O=[N+]([O-])COCOCc1ccc(F)cc1**

bond: length (Å)
- O1=N2: 1.216
- N2-O3: 1.219
- N2-C4: 1.523
- C4-O5: 1.369
- O5-C6: 1.423
- C6-O7: 1.381
- O7-C8: 1.438
- C8-C9: 1.495
- C9:C10: 1.395
- C10:C11: 1.389
- C11:C12: 1.383
- C12-F13: 1.343
- C12:C14: 1.383
- C14:C15: 1.390
- C15:C9: 1.393

angle: value (degrees)
- O1-N2-O3: 126.1
- O1-N2-C4: 118.4
- O3-N2-C4: 115.4
- N2-C4-O5: 112.8
- C4-O5-C6: 112.9
- O5-C6-O7: 113.3
- C6-O7-C8: 113.6
- O7-C8-C9: 108.1
- C8-C9-C10: 120.4
- C8-C9-C15: 120.4
- C10-C9-C15: 119.2
- C9-C10-C11: 120.7
- C10-C11-C12: 118.5
- C11-C12-F13: 118.8

**CC(=O)O[C@@H](C)Cl**

bond: length (Å)
- C1-C2: 1.496
- C2=O3: 1.199
- C2-O4: 1.364
- O4-C5: 1.409
- C5-C6: 1.503
- C5-Cl7: 1.792

angle: value (degrees)
- C1-C2-O3: 126.3
- C1-C2-O4: 110.3
- O3-C2-O4: 123.3
- C2-O4-C5: 115.9
- O4-C5-C6: 108.1
- O4-C5-Cl7: 109.2
- C6-C5-Cl7: 110.3

**N#CC(=O)C(=O)C1CC1**

bond: length (Å)
- N1#C2: 1.157
- C2-C3: 1.473
- C3=O4: 1.203
- C3-C5: 1.532
- C5=O6: 1.211
- C5-C7: 1.466
- C7-C8: 1.519
- C8-C9: 1.480
- C9-C7: 1.519

angle: value (degrees)
- N1-C2-C3: 177.4
- C2-C3-O4: 121.5
- C2-C3-C5: 114.7
- O4-C3-C5: 123.8
- C3-C5-O6: 117.9
- C3-C5-C7: 116.5
- O6-C5-C7: 125.6
- C5-C7-C8: 116.1
- C5-C7-C9: 116.1
- C8-C7-C9: 58.3
- C7-C8-C9: 60.8
- C8-C9-C7: 60.8

**COC[C@@](O)(C#N)C(C)(C)C**

bond: length (Å)
- C1-O2: 1.412
- O2-C3: 1.409
- C3-C4: 1.529
- C4-O5: 1.411
- C4-C6: 1.489
- C6#N7: 1.156
- C4-C8: 1.551
- C8-C9: 1.529
- C8-C10: 1.528
- C8-C11: 1.529

angle: value (degrees)
- C1-O2-C3: 112.2
- O2-C3-C4: 106.1
- C3-C4-O5: 109.0
- C3-C4-C6: 107.1
- C3-C4-C8: 114.0
- O5-C4-C6: 109.3
- O5-C4-C8: 108.1
- C6-C4-C8: 109.2
- C4-C6-N7: 178.7
- C4-C8-C9: 110.0
- C4-C8-C10: 110.4
- C4-C8-C11: 108.6
- C9-C8-C10: 109.7
- C9-C8-C11: 108.7

**CC(=O)C[SiH2]C[SiH3]**

bond: length (Å)
- C1-C2: 1.507
- C2=O3: 1.215
- C2-C4: 1.502
- C4-Si5: 1.887
- Si5-C6: 1.858
- C6-Si7: 1.867

angle: value (degrees)
- C1-C2-O3: 121.8
- C1-C2-C4: 116.8
- O3-C2-C4: 121.3
- C2-C4-Si5: 109.8
- C4-Si5-C6: 110.0
- Si5-C6-Si7: 115.2

**N#C[C@@H]1CS[C@@H]2S[C@@]2(Cl)[C@H]1S(N)(=O)=O**

bond: length (Å)
- N1#C2: 1.156
- C2-C3: 1.465
- C3-C4: 1.562
- C4-S5: 1.854
- S5-C6: 1.776
- C6-S7: 1.809
- S7-C8: 1.789
- C8-Cl9: 1.773
- C8-C10: 1.516
- C10-S11: 1.792
- S11-N12: 1.629
- S11=O13: 1.424
- S11=O14: 1.429
- C10-C3: 1.577
- C8-C6: 1.490

angle: value (degrees)
- N1-C2-C3: 177.1
- C2-C3-C4: 106.5
- C2-C3-C10: 109.8
- C4-C3-C10: 116.9
- C3-C4-S5: 116.9
- C4-S5-C6: 90.8
- S5-C6-S7: 140.2
- S5-C6-C8: 113.3
- S7-C6-C8: 64.9
- C6-S7-C8: 48.9
- S7-C8-Cl9: 111.0
- S7-C8-C10: 136.5
- S7-C8-C6: 66.2
- Cl9-C8-C10: 108.0